Proton affinities (computed, gas phase, 298.15 K, machine-learned potential, ±2 kJ/mol)

O=C(C[N+](=O)[O-])Nc1ccccc1:

ion formed: atom, proton affinity (kJ/mol)
O=[N+]([O-])CC(=[OH+])Nc1ccccc1: O, 854

O=C(O)CC(=O)NCC(F)(F)F:

O=C(O)CC(=[OH+])NCC(F)(F)F: O, 870

O=C1OCCC1C1CO1:

[OH+]=C1OCCC1C1CO1: O, 862
O=C1[OH+]CCC1C1CO1: O, 771

CC(C)(C)CN=CCO:

CC(C)(C)C[NH+]=CCO: N, 953

CC(=O)Nc1nc(Cl)cs1:

CC(=O)Nc1[nH+]c(Cl)cs1: N, 908
CC(=[OH+])Nc1nc(Cl)cs1: O, 882